Computed positions (Å), relaxed molecules. Atoms in no particular order

atom x y z
H1 1.612 0.946 1.387
H2 0.149 -0.454 -1.851
C3 -2.948 0.148 0.262
O4 -0.681 1.446 -0.386
C5 -0.136 0.132 1.549
C6 2.689 -0.600 -1.321
H7 -1.008 0.329 2.167
F8 3.831 -0.068 -0.921
O9 -1.771 -0.565 -0.092
O10 0.788 1.171 1.826
C11 0.395 -0.645 -0.810
O12 1.717 -0.153 -0.515
F13 2.809 -1.930 -1.286
H14 -3.765 -0.555 0.134
F15 2.490 -0.264 -2.596
H16 -0.191 1.997 0.238
C17 -0.567 0.132 0.074
H18 0.261 -0.849 1.813
H19 -3.091 1.009 -0.384
H20 -2.927 0.481 1.301
H21 0.345 -1.708 -0.585

Bonds of each atom but hydrogen, with their lengths:
C3: O9 1.421, H14 1.085, H19 1.086, H20 1.091
O4: H16 0.966, C17 1.397
C5: H7 1.087, O10 1.418, C17 1.537, H18 1.091
C6: F8 1.322, O12 1.339, F13 1.336, F15 1.333
F8: C6 1.322
O9: C3 1.421, C17 1.401
O10: H1 0.960, C5 1.418
C11: H2 1.087, O12 1.441, C17 1.520, H21 1.088
O12: C6 1.339, C11 1.441
F13: C6 1.336
F15: C6 1.333
C17: O4 1.397, C5 1.537, O9 1.401, C11 1.520

SMILES: CO[C@@](O)(CO)COC(F)(F)F

Atoms in the order of the SMILES: C3, O9, C17, O4, C5, O10, C11, O12, C6, F8, F15, F13


atom x y z
H1 -1.503 1.238 1.769
H2 -1.219 1.701 -1.088
C3 -0.767 0.485 1.500
H4 3.101 1.508 -1.459
O5 0.841 -2.423 0.206
O6 -1.241 -3.324 0.485
C7 0.924 1.753 -1.649
S8 1.866 0.797 0.523
C9 2.105 1.413 -1.059
H10 -2.178 -3.148 0.556
B11 -1.234 -0.650 0.514
C12 -0.196 1.499 -0.810
B13 -0.489 -2.182 0.383
C14 0.152 0.985 0.419
H15 1.357 -1.617 0.150
H16 -2.177 -0.377 -0.172
H17 0.853 2.165 -2.643
H18 -0.197 0.177 2.373

Bonds of each atom but hydrogen, with their lengths:
C3: H1 1.087, B11 1.574, C14 1.504, H18 1.087
O5: B13 1.363, H15 0.959
O6: H10 0.956, B13 1.371
C7: C9 1.363, C12 1.422, H17 1.078
S8: C9 1.714, C14 1.727
C9: H4 1.078, C7 1.363, S8 1.714
B11: C3 1.574, B13 1.709, H16 1.198
C12: H2 1.079, C7 1.422, C14 1.377
B13: O5 1.363, O6 1.371, B11 1.709
C14: C3 1.504, S8 1.727, C12 1.377

Aromatic bonds: C7:C9, C7:C12, S8:C9, S8:C14, C12:C14

SMILES: OB(O)BCc1cccs1

Atoms in the order of the SMILES: O6, B13, O5, B11, C3, C14, C12, C7, C9, S8


atom x y z
H1 1.358 2.218 -1.859
F2 0.460 0.596 1.856
C3 0.753 -0.683 1.449
F4 1.180 -1.344 2.557
H5 -0.191 -2.288 0.448
H6 -0.334 2.514 -1.383
H7 -2.061 0.864 0.126
H8 0.812 1.791 -0.213
O9 1.248 -0.698 -1.664
H10 -1.165 -1.543 1.721
H11 -2.375 -1.207 -1.081
C12 -0.481 -1.337 0.894
S13 0.095 0.236 -1.930
Si14 -1.398 -0.344 -0.397
C15 0.526 1.857 -1.259
H16 1.572 -0.632 0.736

Bonds of each atom but hydrogen, with their lengths:
F2: C3 1.374
C3: F2 1.374, F4 1.359, C12 1.503, H16 1.087
F4: C3 1.359
O9: S13 1.507
C12: C3 1.503, H5 1.090, H10 1.093, Si14 1.869
S13: O9 1.507, Si14 2.217, C15 1.807
Si14: H7 1.474, H11 1.472, C12 1.869, S13 2.217
C15: H1 1.087, H6 1.089, H8 1.086, S13 1.807

Double bond: O9=S13

SMILES: C[S@@](=O)[SiH2]CC(F)F

Atoms in the order of the SMILES: C15, S13, O9, Si14, C12, C3, F2, F4


atom x y z
H1 -0.938 1.292 -1.501
C2 2.553 -0.203 0.165
H3 2.493 -0.892 0.995
C4 -1.001 0.597 -0.677
C5 -2.011 -0.727 0.927
C6 0.111 0.057 -0.081
H7 -3.197 0.455 -0.430
C8 1.490 0.327 -0.444
C9 -2.218 0.147 -0.101
S10 -0.342 -1.008 1.197
H11 1.640 1.011 -1.269
H12 -2.745 -1.223 1.538
Cl13 4.164 0.165 -0.315

Bonds of each atom but hydrogen, with their lengths:
C2: H3 1.080, C8 1.335, Cl13 1.721
C4: H1 1.080, C6 1.372, C9 1.420
C5: C9 1.365, S10 1.714, H12 1.076
C6: C4 1.372, C8 1.451, S10 1.724
C8: C2 1.335, C6 1.451, H11 1.082
C9: C4 1.420, C5 1.365, H7 1.078
S10: C5 1.714, C6 1.724
Cl13: C2 1.721

Double bond: C2=C8
Aromatic bonds: C4:C6, C4:C9, C5:C9, C5:S10, C6:S10

C2=C8 E: Cl13 and C6 on opposite sides

SMILES: Cl/C=C/c1cccs1

Atoms in the order of the SMILES: Cl13, C2, C8, C6, C4, C9, C5, S10